Conformers, calculated (isolated molecules, atoms numbered as in the SMILES, hydrogens last, machine-learned potential, ±0.1 kcal/mol)

**C[C@]1(OC2(CC(=O)[C@]3(S)SC[C@H]3C=O)CCC2)C[C@]1(Cl)CN**

conformer,shape,ΔE (kcal/mol)
1,C1-C2-O3-C4 65°; C2-O3-C4-C5 157°; O3-C4-C5-C6 -77°; C4-C5-C6-O7 -74°; C5-C6-C8-S9 -168°,0.00
2,C1-C2-O3-C4 52°; C2-O3-C4-C5 46°; O3-C4-C5-C6 -170°; C4-C5-C6-O7 -44°; C5-C6-C8-S9 57°,0.25
3,C1-C2-O3-C4 66°; C2-O3-C4-C5 151°; O3-C4-C5-C6 41°; C4-C5-C6-O7 -118°; C5-C6-C8-S9 57°,1.26
4,C1-C2-O3-C4 -56°; C2-O3-C4-C5 -51°; O3-C4-C5-C6 -174°; C4-C5-C6-O7 -10°; C5-C6-C8-S9 59°,3.26
5,C1-C2-O3-C4 64°; C2-O3-C4-C5 -118°; O3-C4-C5-C6 74°; C4-C5-C6-O7 -89°; C5-C6-C8-S9 22°,3.93

**C[C@]1(OC2(CC(=O)[C@]3(S)SC[C@H]3C=O)CCC2)C[C@@]1(Cl)CN**

conformer,shape,ΔE (kcal/mol)
1,C1-C2-O3-C4 -73°; C2-O3-C4-C5 -151°; O3-C4-C5-C6 76°; C4-C5-C6-O7 -17°; C5-C6-C8-S9 51°,0.00
2,C1-C2-O3-C4 65°; C2-O3-C4-C5 161°; O3-C4-C5-C6 -69°; C4-C5-C6-O7 -66°; C5-C6-C8-S9 66°,2.37
3,C1-C2-O3-C4 51°; C2-O3-C4-C5 -103°; O3-C4-C5-C6 -171°; C4-C5-C6-O7 -47°; C5-C6-C8-S9 69°,2.64
4,C1-C2-O3-C4 -76°; C2-O3-C4-C5 132°; O3-C4-C5-C6 -3°; C4-C5-C6-O7 -91°; C5-C6-C8-S9 98°,2.91
5,C1-C2-O3-C4 -71°; C2-O3-C4-C5 -178°; O3-C4-C5-C6 -54°; C4-C5-C6-O7 -47°; C5-C6-C8-S9 92°,3.74